**Computed conformers of OB(O)C1=CCC[C@H]1C1CC1 (isolated molecules, atoms numbered as in the SMILES, hydrogens last, machine-learned potential, ±0.1 kcal/mol)**

conformer	shape	relative energy (kcal/mol)
1	H12-O1-B2-O3 -175°; O1-B2-O3-H13 2°; O1-B2-C4-C5 -156°; C7-C8-C9-C10 -145°	0.00
2	H12-O1-B2-O3 178°; O1-B2-O3-H13 176°; O1-B2-C4-C5 155°; C7-C8-C9-C10 -87°	2.98
3	H12-O1-B2-O3 178°; O1-B2-O3-H13 177°; O1-B2-C4-C5 167°; C7-C8-C9-C10 -46°	3.86
4	H12-O1-B2-O3 0°; O1-B2-O3-H13 -2°; O1-B2-C4-C5 167°; C7-C8-C9-C10 149°	4.26